# Calculated conformers (isolated molecules, atoms numbered as in the SMILES, hydrogens last, ±0.4 kJ/mol)

## CC(C)(C)N1CC[C@H](N[C@@H](O)Cc2noc([N+](=O)[O-])n2)OC1

conformer: shape | energy above the lowest (kJ/mol)
- 1: C1-C2-N5-C6 164°; C7-C8-N9-C10 180°; C8-N9-C10-O11 73°; N9-C10-O11-H39 -51°; N9-C10-C12-C13 59°; hydrogen bond O11-H···O21 2.03 Å | 0.00
- 2: C1-C2-N5-C6 52°; C7-C8-N9-C10 -174°; C8-N9-C10-O11 174°; N9-C10-O11-H39 63°; N9-C10-C12-C13 -49°; C2 on N5 equatorial; N9 on C8 equatorial; hydrogen bond O11-H···N20 2.20 Å | 0.76
- 3: C1-C2-N5-C6 64°; C7-C8-N9-C10 166°; C8-N9-C10-O11 -75°; N9-C10-O11-H39 -47°; N9-C10-C12-C13 58°; C2 on N5 equatorial; N9 on C8 equatorial | 3.30
- 4: C1-C2-N5-C6 -73°; C7-C8-N9-C10 -174°; C8-N9-C10-O11 174°; N9-C10-O11-H39 64°; N9-C10-C12-C13 -50° | 14.41
- 5: C1-C2-N5-C6 -68°; C7-C8-N9-C10 169°; C8-N9-C10-O11 -77°; N9-C10-O11-H39 81°; N9-C10-C12-C13 -73°; C2 on N5 equatorial; N9 on C8 equatorial; hydrogen bond O11-H···N14 2.04 Å | 16.08

## O=C(CCF)c1ccc(Cl)cc1

- 1: O1-C2-C3-C4 0°; C2-C3-C4-F5 -179°; O1-C2-C6-C7 0° | 0.00
- 2: O1-C2-C3-C4 -15°; C2-C3-C4-F5 -74°; O1-C2-C6-C7 5° | 3.23
- 3: O1-C2-C3-C4 -78°; C2-C3-C4-F5 -68°; O1-C2-C6-C7 165° | 3.95
- 4: O1-C2-C3-C4 95°; C2-C3-C4-F5 180°; O1-C2-C6-C7 -179° | 6.93
- 5: O1-C2-C3-C4 -112°; C2-C3-C4-F5 58°; O1-C2-C6-C7 -163° | 9.26